# Tautomeric equilibria, computed (isolated molecules, 298.15 K, ±0.03 eV)

tautomer A                     tautomer B                 ΔH (A to B) (eV)  ΔG (A to B) (eV)  B at equilibrium (%)
C=C(O)N=c1ccc(C(F)(F)F)n[nH]1  CC(=O)Nc1ccc(C(F)(F)F)nn1  -1.220            -1.254            >99
C=C(O)Nc1ccc(C(F)(F)F)nn1      CC(=O)Nc1ccc(C(F)(F)F)nn1  -0.981            -1.017            >99
CC(=O)N=c1ccc(C(F)(F)F)n[nH]1  CC(=O)Nc1ccc(C(F)(F)F)nn1  -0.228            -0.255            >99
CC(O)=Nc1ccc(C(F)(F)F)nn1      CC(=O)Nc1ccc(C(F)(F)F)nn1  -0.262            -0.298            >99